Calculated conformers (isolated molecules, atoms numbered as in the SMILES, hydrogens last, from a machine-learned potential, ±0.4 kJ/mol)

**O/N=C/[C@H]1CC[C@@H]2OCSC[C@H]12**

| conformer | shape | energy above the lowest (kJ/mol) |
| --- | --- | --- |
| 1 | H13-O1-N2-C3 180°; N2-C3-C4-C5 -122°; C6 on C7 equatorial; C4 on C12 axial | 0.00 |
| 2 | H13-O1-N2-C3 179°; N2-C3-C4-C5 132°; C6 on C7 equatorial; C4 on C12 axial | 0.54 |
| 3 | H13-O1-N2-C3 180°; N2-C3-C4-C5 -120° | 12.94 |
| 4 | H13-O1-N2-C3 179°; N2-C3-C4-C5 -106° | 15.14 |

**O/N=C/[C@H]1CC[C@H]2S[C@H]2[C@H]1/N=C\c1ccccc1[C@@H](O)Br**

| conformer | shape | energy above the lowest (kJ/mol) |
| --- | --- | --- |
| 1 | H22-O1-N2-C3 164°; N2-C3-C4-C5 124°; C9-C10-N11-C12 -106°; N11-C12-C13-C14 86°; C17-C18-C19-O20 -32°; hydrogen bond O20-H···O1 2.08 Å | 0.00 |
| 2 | H22-O1-N2-C3 179°; N2-C3-C4-C5 116°; C9-C10-N11-C12 -139°; N11-C12-C13-C14 -80°; C17-C18-C19-O20 -32° | 11.98 |

**O/N=C/[C@H]1CC[C@H]2S[C@@H]2[C@@H]1/N=C/c1ccccc1[C@H](O)Br**

| conformer | shape | energy above the lowest (kJ/mol) |
| --- | --- | --- |
| 1 | H22-O1-N2-C3 -179°; N2-C3-C4-C5 -9°; C9-C10-N11-C12 77°; N11-C12-C13-C14 162°; C17-C18-C19-O20 -128°; C3 on C4 axial; S8 on C7 equatorial; S8 on C9 equatorial; N11 on C10 axial; hydrogen bond O20-H···N11 1.69 Å | 0.00 |
| 2 | H22-O1-N2-C3 -179°; N2-C3-C4-C5 -120°; C9-C10-N11-C12 147°; N11-C12-C13-C14 163°; C17-C18-C19-O20 -127°; hydrogen bond O20-H···N11 1.72 Å | 3.46 |
| 3 | H22-O1-N2-C3 -178°; N2-C3-C4-C5 -6°; C9-C10-N11-C12 135°; N11-C12-C13-C14 161°; C17-C18-C19-O20 -127°; hydrogen bond O20-H···N11 1.72 Å | 6.87 |
| 4 | H22-O1-N2-C3 176°; N2-C3-C4-C5 -117°; C9-C10-N11-C12 61°; N11-C12-C13-C14 161°; C17-C18-C19-O20 -129°; hydrogen bond O20-H···N11 1.69 Å | 16.15 |
| 5 | H22-O1-N2-C3 180°; N2-C3-C4-C5 -7°; C9-C10-N11-C12 70°; N11-C12-C13-C14 -179°; C17-C18-C19-O20 24°; C3 on C4 axial; S8 on C7 equatorial; S8 on C9 equatorial; N11 on C10 axial | 16.77 |

**O/N=C/[C@H]1CC[C@H]2S[C@@H]2[C@@H]1/N=C/c1ccccc1[C@@H](O)Br**

| conformer | shape | energy above the lowest (kJ/mol) |
| --- | --- | --- |
| 1 | H22-O1-N2-C3 178°; N2-C3-C4-C5 127°; C9-C10-N11-C12 145°; N11-C12-C13-C14 -160°; C17-C18-C19-O20 129°; hydrogen bond O20-H···N11 1.72 Å | 0.00 |
| 2 | H22-O1-N2-C3 -180°; N2-C3-C4-C5 -11°; C9-C10-N11-C12 137°; N11-C12-C13-C14 -169°; C17-C18-C19-O20 -25°; C3 on C4 axial; S8 on C7 equatorial; S8 on C9 equatorial; N11 on C10 axial | 1.49 |
| 3 | H22-O1-N2-C3 -179°; N2-C3-C4-C5 -5°; C9-C10-N11-C12 119°; N11-C12-C13-C14 -172°; C17-C18-C19-O20 135°; hydrogen bond O20-H···N11 1.69 Å | 2.67 |
| 4 | H22-O1-N2-C3 180°; N2-C3-C4-C5 -129°; C9-C10-N11-C12 84°; N11-C12-C13-C14 173°; C17-C18-C19-O20 -21°; C3 on C4 axial; S8 on C7 equatorial; S8 on C9 equatorial; N11 on C10 axial | 8.77 |
| 5 | H22-O1-N2-C3 180°; N2-C3-C4-C5 -9°; C9-C10-N11-C12 114°; N11-C12-C13-C14 -10°; C17-C18-C19-O20 131°; C3 on C4 axial; S8 on C7 equatorial; S8 on C9 equatorial; N11 on C10 axial | 12.89 |

**O/N=C/[C@H]1CCC[C@H]([C@H](O)[C@@H]2CCCCC[C@@]2(F)B(O)O)C1**

| conformer | shape | energy above the lowest (kJ/mol) |
| --- | --- | --- |
| 1 | H23-O1-N2-C3 179°; N2-C3-C4-C5 -119°; C7-C8-C9-O10 -165°; C8-C9-O10-H34 -74°; C8-C9-C11-C12 -176°; C3 on C4 equatorial; C9 on C8 axial | 0.00 |
| 2 | H23-O1-N2-C3 -180°; N2-C3-C4-C5 118°; C7-C8-C9-O10 -55°; C8-C9-O10-H34 99°; C8-C9-C11-C12 -58°; C3 on C4 equatorial; C9 on C8 axial | 2.48 |
| 3 | H23-O1-N2-C3 -180°; N2-C3-C4-C5 -123°; C7-C8-C9-O10 -50°; C8-C9-O10-H34 -68°; C8-C9-C11-C12 -53°; C3 on C4 equatorial; C9 on C8 axial | 3.98 |
| 4 | H23-O1-N2-C3 0°; N2-C3-C4-C5 137°; C7-C8-C9-O10 -66°; C8-C9-O10-H34 170°; C8-C9-C11-C12 -89°; C3 on C4 equatorial; C9 on C8 axial; hydrogen bond O21-H···N2 2.11 Å | 12.64 |
| 5 | H23-O1-N2-C3 0°; N2-C3-C4-C5 -3°; C7-C8-C9-O10 -54°; C8-C9-O10-H34 93°; C8-C9-C11-C12 -58°; C3 on C4 equatorial; C9 on C8 axial | 21.10 |

**O/N=C/[C@H]1CCC[C@H]([C@@H](O)[C@@H]2CCCCC[C@@]2(F)B(O)O)C1**

| conformer | shape | energy above the lowest (kJ/mol) |
| --- | --- | --- |
| 1 | H23-O1-N2-C3 -179°; N2-C3-C4-C5 -132°; C7-C8-C9-O10 -23°; C8-C9-O10-H34 -174°; C8-C9-C11-C12 52°; C3 on C4 axial; C9 on C8 equatorial | 0.00 |
| 2 | H23-O1-N2-C3 -2°; N2-C3-C4-C5 4°; C7-C8-C9-O10 61°; C8-C9-O10-H34 93°; C8-C9-C11-C12 -55°; C3 on C4 axial; C9 on C8 equatorial; hydrogen bond O21-H···O10 1.96 Å | 29.91 |